# Computed vibrations (gas phase, harmonic)

## CC(=O)[C@@H](O)[C@@H](O)CCC(=O)O, C7H12O5

Harmonic vibrations (cm^-1): 46, 49, 80, 88, 109, 152, 170, 213, 231, 286, 304, 366, 412, 430, 458, 479, 511, 532, 552, 621, 630, 662, 731, 796, 831, 871, 956, 976, 985, 1025, 1051, 1103, 1124, 1156, 1176, 1210, 1219, 1243, 1286, 1305, 1323, 1342, 1369, 1408, 1419, 1429, 1431, 1446, 1468, 1479, 1486, 1488, 1765, 1802, 3019, 3039, 3054, 3063, 3085, 3106, 3110, 3113, 3164, 3694, 3770, 3789
Zero-point energy: 515 kJ/mol
Entropy at 298.15 K (vibrations below 60 cm^-1 counted as 60): 474.4 J/(mol K)
Rotational constants (GHz): 1.440, 0.572, 0.469

## CC(=O)[C@@H](O)[C@H](O)CCC(=O)O, C7H12O5

Harmonic vibrations (cm^-1): 28, 46, 58, 93, 129, 146, 167, 225, 235, 277, 288, 349, 411, 419, 461, 499, 517, 539, 553, 617, 631, 671, 765, 813, 823, 869, 950, 960, 987, 1025, 1055, 1079, 1132, 1161, 1167, 1211, 1220, 1244, 1279, 1316, 1325, 1346, 1369, 1397, 1403, 1435, 1438, 1445, 1466, 1479, 1488, 1490, 1773, 1812, 2976, 3046, 3051, 3052, 3059, 3102, 3118, 3122, 3165, 3686, 3769, 3776
Zero-point energy: 514 kJ/mol
Entropy at 298.15 K (vibrations below 60 cm^-1 counted as 60): 475.1 J/(mol K)
Rotational constants (GHz): 1.969, 0.458, 0.444

## C(=N/[C@@]12CCCCC[C@H]1OC2)/C1CCCCC1, C15H25NO

Harmonic vibrations (cm^-1): 40, 62, 67, 110, 134, 158, 170, 175, 216, 242, 296, 306, 324, 338, 359, 370, 407, 427, 442, 462, 490, 518, 548, 580, 653, 696, 739, 786, 800, 816, 823, 859, 869, 889, 893, 916, 921, 924, 929, 961, 979, 980, 1005, 1021, 1045, 1053, 1072, 1073, 1088, 1094, 1096, 1115, 1116, 1120, 1165, 1183, 1196, 1206, 1208, 1236, 1248, 1257, 1265, 1292, 1293, 1300, 1308, 1319, 1322, 1337, 1341, 1368, 1373, 1376, 1378, 1382, 1387, 1388, 1390, 1394, 1397, 1418, 1437, 1480, 1485, 1489, 1491, 1492, 1494, 1498, 1501, 1505, 1510, 1511, 1705, 3004, 3012, 3012, 3014, 3017, 3020, 3024, 3026, 3028, 3032, 3043, 3048, 3052, 3059, 3068, 3068, 3070, 3074, 3077, 3078, 3081, 3083, 3092, 3111, 3114
Zero-point energy: 1006 kJ/mol
Entropy at 298.15 K (vibrations below 60 cm^-1 counted as 60): 518.1 J/(mol K)
Rotational constants (GHz): 0.970, 0.269, 0.239

## CC(C)[C@@H]1[C@@H]([P@@](C)CCCC[C@H]2CCCS2)[C@H]2C[C@@H]2CC[C@H]1C, C21H39PS

Harmonic vibrations (cm^-1): 4, 16, 35, 38, 63, 66, 80, 94, 107, 130, 136, 150, 170, 178, 180, 185, 198, 211, 214, 220, 254, 259, 268, 286, 295, 307, 317, 340, 344, 365, 375, 396, 407, 425, 444, 488, 496, 502, 510, 566, 567, 662, 677, 684, 701, 712, 719, 750, 768, 794, 816, 830, 849, 857, 864, 874, 881, 896, 906, 910, 920, 926, 930, 938, 959, 969, 971, 978, 990, 1001, 1004, 1023, 1032, 1053, 1056, 1065, 1067, 1072, 1084, 1102, 1106, 1121, 1133, 1134, 1141, 1147, 1165, 1181, 1185, 1190, 1197, 1206, 1231, 1235, 1244, 1260, 1264, 1272, 1284, 1290, 1293, 1303, 1307, 1319, 1329, 1331, 1339, 1343, 1343, 1349, 1366, 1367, 1371, 1374, 1382, 1393, 1396, 1403, 1406, 1411, 1416, 1423, 1453, 1463, 1472, 1475, 1479, 1485, 1487, 1491, 1493, 1495, 1497, 1502, 1502, 1504, 1508, 1512, 1512, 1521, 1523, 2996, 3002, 3010, 3017, 3018, 3019, 3019, 3020, 3022, 3025, 3026, 3030, 3036, 3038, 3049, 3051, 3057, 3058, 3059, 3060, 3068, 3079, 3080, 3082, 3088, 3088, 3092, 3100, 3104, 3107, 3115, 3119, 3123, 3123, 3128, 3128, 3131, 3181, 3218
Zero-point energy: 1484 kJ/mol
Entropy at 298.15 K (vibrations below 60 cm^-1 counted as 60): 720.5 J/(mol K)
Rotational constants (GHz): 0.297, 0.141, 0.130

## CC(C)[C@@H]1[C@@H]([P@](C)CCCC[C@@H]2CCCS2)[C@@H]2C[C@@H]2CC[C@H]1C, C21H39PS

Harmonic vibrations (cm^-1): 12, 18, 33, 43, 45, 60, 78, 87, 107, 142, 152, 167, 178, 186, 201, 208, 213, 221, 236, 249, 258, 263, 269, 278, 285, 302, 304, 331, 344, 353, 380, 404, 417, 434, 439, 458, 493, 498, 531, 538, 571, 659, 689, 702, 706, 723, 750, 757, 787, 792, 808, 826, 855, 856, 868, 872, 874, 880, 890, 907, 919, 921, 933, 958, 958, 972, 982, 984, 990, 994, 1016, 1020, 1036, 1047, 1050, 1056, 1075, 1081, 1082, 1092, 1110, 1118, 1127, 1131, 1142, 1154, 1165, 1175, 1182, 1196, 1210, 1212, 1220, 1236, 1240, 1253, 1263, 1273, 1278, 1284, 1299, 1304, 1308, 1318, 1322, 1326, 1335, 1354, 1360, 1361, 1365, 1372, 1378, 1386, 1389, 1390, 1400, 1405, 1409, 1413, 1416, 1427, 1442, 1463, 1470, 1473, 1484, 1485, 1490, 1492, 1493, 1498, 1499, 1500, 1502, 1503, 1508, 1509, 1512, 1515, 1519, 2966, 2999, 3012, 3016, 3022, 3023, 3026, 3028, 3028, 3029, 3029, 3031, 3034, 3038, 3040, 3041, 3044, 3057, 3064, 3064, 3068, 3080, 3086, 3088, 3090, 3092, 3096, 3098, 3102, 3114, 3116, 3120, 3124, 3125, 3137, 3138, 3144, 3162, 3216
Zero-point energy: 1485 kJ/mol
Entropy at 298.15 K (vibrations below 60 cm^-1 counted as 60): 715.9 J/(mol K)
Rotational constants (GHz): 0.304, 0.136, 0.122

## Cc1ccc(CO)[nH]1, C6H9NO

Harmonic vibrations (cm^-1): 61, 111, 129, 218, 267, 344, 368, 444, 503, 613, 638, 670, 744, 786, 847, 962, 983, 1006, 1025, 1041, 1064, 1067, 1193, 1215, 1280, 1298, 1352, 1418, 1422, 1443, 1468, 1492, 1511, 1516, 1565, 1644, 3034, 3041, 3092, 3093, 3137, 3240, 3255, 3666, 3828
Zero-point energy: 377 kJ/mol
Entropy at 298.15 K (vibrations below 60 cm^-1 counted as 60): 372.3 J/(mol K)
Rotational constants (GHz): 4.519, 1.347, 1.100